Conformers (computed, gas phase, atoms numbered as in the SMILES, hydrogens last, ±0.1 kcal/mol)

CC(=O)C/C=N\C(=O)Cc1ccccc1

conformer	shape	ΔE (kcal/mol)
1	C1-C2-C4-C5 172°; C2-C4-C5-N6 -132°; C5-N6-C7-O8 -76°; N6-C7-C9-C10 -83°; C7-C9-C10-C11 -85°	0.00
2	C1-C2-C4-C5 -100°; C2-C4-C5-N6 112°; C5-N6-C7-O8 -76°; N6-C7-C9-C10 -77°; C7-C9-C10-C11 -83°	0.81

CC(=O)CCC(=O)/N=C\B(O)O

conformer	shape	ΔE (kcal/mol)
1	C1-C2-C4-C5 172°; C2-C4-C5-C6 59°; C4-C5-C6-O7 -153°; C5-C6-N8-C9 -126°; N8-C9-B10-O11 -37°; hydrogen bond O11-H···O7 1.90 Å	0.00
2	C1-C2-C4-C5 92°; C2-C4-C5-C6 74°; C4-C5-C6-O7 74°; C5-C6-N8-C9 142°; N8-C9-B10-O11 -63°; hydrogen bond O11-H···O3 1.81 Å	2.49
3	C1-C2-C4-C5 82°; C2-C4-C5-C6 69°; C4-C5-C6-O7 88°; C5-C6-N8-C9 139°; N8-C9-B10-O11 -64°; hydrogen bond O11-H···O3 1.82 Å	2.52
4	C1-C2-C4-C5 48°; C2-C4-C5-C6 62°; C4-C5-C6-O7 -94°; C5-C6-N8-C9 127°; N8-C9-B10-O11 31°; hydrogen bond O11-H···O7 1.89 Å	4.51

CC(=O)CCC(=O)/N=C/C(F)(F)F

conformer	shape	ΔE (kcal/mol)
1	C1-C2-C4-C5 176°; C2-C4-C5-C6 62°; C4-C5-C6-O7 39°; C5-C6-N8-C9 108°; N8-C9-C10-F11 -2°	0.00
2	C1-C2-C4-C5 179°; C2-C4-C5-C6 -61°; C4-C5-C6-O7 -37°; C5-C6-N8-C9 -109°; N8-C9-C10-F11 -121°	0.00
3	C1-C2-C4-C5 171°; C2-C4-C5-C6 59°; C4-C5-C6-O7 -152°; C5-C6-N8-C9 -123°; N8-C9-C10-F11 7°	1.71